Bond strengths of C=Cc1ccc2c(Cl)c[nH]c2c1 (calculated, gas phase, 298.15 K, some bonds left out, ±0.02 eV)

bond  radicals formed                   bond dissociation enthalpy (eV)
C-C   [CH]=C + Clc1c[nH]c2c[c]ccc12     5.048
C-Cl  C=Cc1ccc2[c]c[nH]c2c1 + [Cl]      4.423
C-H   [CH]=Cc1ccc2c(Cl)c[nH]c2c1 + [H]  4.812
C-H   C=[C]c1ccc2c(Cl)c[nH]c2c1 + [H]   4.459
C-H   C=Cc1[c]cc2c(Cl)c[nH]c2c1 + [H]   4.885
C-H   C=Cc1c[c]c2c(Cl)c[nH]c2c1 + [H]   4.945
N-H   C=Cc1ccc2c(c1)[N]C=C2Cl + [H]     3.798
C-H   C=Cc1[c]c2[nH]cc(Cl)c2cc1 + [H]   4.930